Electron affinities of radicals, calculated (gas phase, 298.15 K, ±2 kJ/mol)

| radical | anion | electron affinity (kJ/mol) |
| --- | --- | --- |
| [NH]c1ccc(-c2ccccc2)s1 | [NH-]c1ccc(-c2ccccc2)s1 | 174.3 |
| N#C[C]1CCN([N+](=O)[O-])C1 | N#C[C-]1CCN([N+](=O)[O-])C1 | 194.3 |
| [CH2]C(=O)Nc1nc(CN)c[nH]1 | [CH2-]C(=O)Nc1nc(CN)c[nH]1 | 222.1 |
| CC(=O)[N]c1nc(CN)c[nH]1 | CC(=O)[N-]c1nc(CN)c[nH]1 | 271.1 |
| CC(=O)Nc1nc(C[NH])c[nH]1 | CC(=O)Nc1nc(C[NH-])c[nH]1 | 79.8 |
| CC(=O)NC1=NC(CN)=C[N]1 | CC(=O)Nc1nc(CN)c[n-]1 | 260.5 |